A relaxed molecule, computed positions (Å). Atoms in the order of the SMILES, hydrogens last

atom x y z
N1 1.662 -1.644 -0.587
C2 2.072 -0.342 -1.077
C3 1.103 0.830 -0.783
C4 0.964 1.039 0.690
C5 -0.172 0.877 1.368
C6 -1.471 0.513 0.709
C7 -2.016 -0.782 1.283
F8 -1.213 -1.825 1.052
F9 -2.180 -0.694 2.609
F10 -3.212 -1.080 0.757
C11 -1.366 0.427 -0.787
C12 -0.219 0.595 -1.443
H13 0.758 -1.892 -0.969
H14 1.537 -1.615 0.418
H15 3.044 -0.101 -0.646
H16 2.213 -0.409 -2.158
H17 1.562 1.723 -1.225
H18 1.862 1.318 1.230
H19 -0.193 1.028 2.439
H20 -2.230 1.255 0.975
H21 -2.283 0.242 -1.330
H22 -0.220 0.533 -2.526

Bonds of each atom but hydrogen, with their lengths:
N1: C2 1.450, H13 1.012, H14 1.013
C2: N1 1.450, C3 1.549, H15 1.090, H16 1.092
C3: C2 1.549, C4 1.494, C12 1.496, H17 1.097
C4: C3 1.494, C5 1.333, H18 1.084
C5: C4 1.333, C6 1.501, H19 1.082
C6: C5 1.501, C7 1.518, C11 1.502, H20 1.094
C7: C6 1.518, F8 1.336, F9 1.339, F10 1.340
F8: C7 1.336
F9: C7 1.339
F10: C7 1.340
C11: C6 1.502, C12 1.332, H21 1.082
C12: C3 1.496, C11 1.332, H22 1.085

Double bonds: C4=C5, C11=C12

SMILES: NC[C@@H]1C=C[C@H](C(F)(F)F)C=C1